Calculated forces (±0.00018 hartree/bohr), one bond to hydrogen stretched or pressed. Atoms in the order of the SMILES, hydrogens last

| molecule | bond | relaxed length (bohr) | length (bohr) | force on H, away from its neighbour (hartree/bohr) | energy above the relaxed shape (hartree) |
| --- | --- | --- | --- | --- | --- |
| CC(=O)/N=C/C=C/C(=O)O | C1–H11 | 2.058 | 2.469 | -0.0777 | 0.0196 |
| C/C(=C\c1ccc(N)cc1)C(=O)O | N8–H21 | 1.900 | 1.748 | 0.0932 | 0.0065 |